# Calculated conformers (isolated molecules, atoms numbered as in the SMILES, hydrogens last, from a machine-learned potential, ±0.4 kJ/mol)

## F[C@]12NCCCC[C@H]1CS2

conformer	shape	energy above the lowest (kJ/mol)
1	differs in other angles	0.0
2	differs in other angles	3.1
3	differs in other angles	9.0
4	differs in other angles	17.1

## F[C@]12NCCCC[C@@H]1CS2

conformer	shape	energy above the lowest (kJ/mol)
1	differs in other angles	0.0
2	differs in other angles	20.3
3	differs in other angles	21.3